Calculated isomers (gas phase, 298.15 K):

C12H14O4 (±0.7 kcal/mol)

{"isomer": "COc1ccc(CC(=O)COC(C)=O)cc1", "enthalpy_above_the_lowest_of_these_kcal_per_mol": 0.0}
{"isomer": "COC(=O)CC(=O)Cc1ccc(OC)cc1", "enthalpy_above_the_lowest_of_these_kcal_per_mol": 1.8}
{"isomer": "COc1ccc(CC(=O)/C=C(\\O)CO)cc1", "enthalpy_above_the_lowest_of_these_kcal_per_mol": 10.4}
{"isomer": "COc1ccc(/C=C/OCCC(=O)O)cc1", "enthalpy_above_the_lowest_of_these_kcal_per_mol": 11.6}
{"isomer": "COc1ccc(CC(=O)C(=O)CCO)cc1", "enthalpy_above_the_lowest_of_these_kcal_per_mol": 14.0}
{"isomer": "O=C(CCCO)C(=O)COc1ccccc1", "enthalpy_above_the_lowest_of_these_kcal_per_mol": 16.8}

C14H11Cl2NO (±0.3 kcal/mol)

{"isomer": "O/N=C(\\Cc1ccc(Cl)cc1)c1ccc(Cl)cc1", "enthalpy_above_the_lowest_of_these_kcal_per_mol": 0.0}
{"isomer": "O/N=C(/Cc1ccc(Cl)cc1)c1ccc(Cl)cc1", "enthalpy_above_the_lowest_of_these_kcal_per_mol": 1.9}

C12H24 (±0.5 kcal/mol)

{"isomer": "CC[C@H]1CC[C@H](C)[C@@H](C(C)C)C1", "enthalpy_above_the_lowest_of_these_kcal_per_mol": 0.0}
{"isomer": "C[C@H]1CCCC[C@]1(C)C(C)(C)C", "enthalpy_above_the_lowest_of_these_kcal_per_mol": 7.0}
{"isomer": "CC[C@H]1CCCC[C@H](C(C)C)C1", "enthalpy_above_the_lowest_of_these_kcal_per_mol": 8.1}
{"isomer": "CC(C)(C)C1(C)CCCCCC1", "enthalpy_above_the_lowest_of_these_kcal_per_mol": 9.7}
{"isomer": "CC(C)(C)C1CCCCCCC1", "enthalpy_above_the_lowest_of_these_kcal_per_mol": 12.0}

C11H11N (±0.2 kcal/mol)

{"isomer": "C#CC[C@@H]1C=C[C@H](CC#N)C=C1", "enthalpy_above_the_lowest_of_these_kcal_per_mol": 0.0}
{"isomer": "C#CC[C@@H]1C=C[C@@H](CC#N)C=C1", "enthalpy_above_the_lowest_of_these_kcal_per_mol": 0.5}

C11H15ClOS (±0.6 kcal/mol)

{"isomer": "Sc1cc(C[C@H]2CCCC[C@H]2Cl)co1", "enthalpy_above_the_lowest_of_these_kcal_per_mol": 0.0}
{"isomer": "COc1ccc(CC[C@H](Cl)SC)cc1", "enthalpy_above_the_lowest_of_these_kcal_per_mol": 2.9}

C4H11O5P (±0.5 kcal/mol)

{"isomer": "CC[C@H](CO)OP(=O)(O)O", "enthalpy_above_the_lowest_of_these_kcal_per_mol": 0.0}
{"isomer": "CC[C@H](O)COP(=O)(O)O", "enthalpy_above_the_lowest_of_these_kcal_per_mol": 0.4}
{"isomer": "COP(=O)(OC)OCCO", "enthalpy_above_the_lowest_of_these_kcal_per_mol": 29.0}
{"isomer": "COCOP(=O)(OC)OC", "enthalpy_above_the_lowest_of_these_kcal_per_mol": 37.3}